# Geometry, computed (gas phase, Å, at the energy minimum)

## NC(=O)[C@@H]1[C@H](COC(F)(F)F)CCC[C@H]1Cl, C9H13ClF3NO2

Rotational constants (GHz): 0.764, 0.272, 0.257

29
NC(=O)[C@@H]1[C@H](COC(F)(F)F)CCC[C@H]1Cl
N -0.97 2.41 0.52
C -0.59 1.24 1.09
O -1.19 0.75 2.03
C 0.63 0.60 0.45
C 0.24 -0.59 -0.46
C -0.83 -0.21 -1.46
O -0.34 0.91 -2.23
C -1.17 1.36 -3.17
F -2.32 1.82 -2.65
F -1.51 0.43 -4.06
F -0.58 2.36 -3.81
C -0.22 -1.80 0.35
C 0.86 -2.24 1.34
C 1.22 -1.10 2.28
C 1.63 0.16 1.53
Cl 3.23 -0.09 0.73
H -0.57 2.72 -0.35
H -1.84 2.82 0.82
H 1.12 1.34 -0.17
H 1.14 -0.87 -1.01
H -1.02 -1.05 -2.13
H -1.76 0.08 -0.97
H -1.13 -1.55 0.90
H -0.46 -2.62 -0.33
H 0.51 -3.09 1.92
H 1.75 -2.56 0.79
H 2.04 -1.38 2.94
H 0.36 -0.84 2.89
H 1.80 0.98 2.22

## NC(=O)[C@@H]1[C@@H](N)CC[C@@H]2C[C@@H](O)OC[C@@]21CSC1COCOC1, C15H26N2O5S

Rotational constants (GHz): 0.336, 0.159, 0.131

49
NC(=O)[C@@H]1[C@@H](N)CC[C@@H]2C[C@@H](O)OC[C@@]21CSC1COCOC1
N 3.77 -0.89 0.42
C 2.45 -1.14 0.61
O 1.97 -2.25 0.40
C 1.59 0.07 1.02
C 2.10 0.73 2.32
N 3.46 1.26 2.12
C 1.16 1.84 2.79
C -0.28 1.38 2.92
C -0.77 0.87 1.57
C -2.25 0.48 1.60
C -2.47 -0.89 2.25
O -3.00 -1.75 1.27
O -1.30 -1.40 2.83
C -0.19 -1.55 1.93
C 0.08 -0.31 1.04
C -0.38 -0.66 -0.39
S -0.35 0.77 -1.52
C -0.43 -0.11 -3.09
C -1.85 -0.58 -3.40
O -1.90 -1.14 -4.70
C -1.48 -0.20 -5.65
O -0.15 0.20 -5.46
C 0.02 0.83 -4.20
H 4.15 -0.09 0.90
H 4.34 -1.70 0.25
H 1.72 0.82 0.23
H 2.17 -0.04 3.10
H 3.39 2.13 1.60
H 3.86 1.50 3.02
H 1.21 2.65 2.06
H 1.54 2.23 3.74
H -0.91 2.21 3.24
H -0.36 0.59 3.67
H -0.66 1.70 0.86
H -2.80 1.24 2.14
H -2.66 0.45 0.59
H -3.16 -0.82 3.09
H -3.15 -2.60 1.69
H 0.65 -1.76 2.58
H -0.35 -2.43 1.31
H 0.28 -1.42 -0.80
H -1.39 -1.06 -0.35
H 0.24 -0.96 -3.05
H -2.18 -1.35 -2.71
H -2.53 0.28 -3.33
H -1.54 -0.67 -6.62
H -2.13 0.69 -5.59
H -0.57 1.76 -4.17
H 1.07 1.08 -4.11

## NC(=O)[C@@H]1[C@H](N)CC[C@@H]2C[C@@H](O)OC[C@]21CSC1COCOC1, C15H26N2O5S

Rotational constants (GHz): 0.339, 0.183, 0.149

49
NC(=O)[C@@H]1[C@H](N)CC[C@@H]2C[C@@H](O)OC[C@]21CSC1COCOC1
N 2.19 1.16 2.62
C 1.66 1.66 1.47
O 2.35 2.14 0.59
C 0.13 1.71 1.38
C -0.61 1.59 2.73
N -0.38 0.30 3.41
C -2.09 1.92 2.54
C -2.74 1.12 1.42
C -1.97 1.33 0.12
C -2.65 0.71 -1.09
C -1.85 0.97 -2.36
O -2.01 2.34 -2.66
O -0.50 0.63 -2.21
C 0.16 1.28 -1.11
C -0.48 0.89 0.22
C -0.40 -0.64 0.36
S 1.27 -1.35 0.53
C 1.56 -1.92 -1.16
C 3.06 -1.94 -1.41
O 3.33 -2.51 -2.68
C 2.78 -3.79 -2.78
O 1.39 -3.80 -2.66
C 1.01 -3.32 -1.38
H 1.61 0.55 3.18
H 3.19 1.03 2.62
H -0.03 2.75 1.07
H -0.17 2.34 3.39
H -0.91 -0.45 2.98
H -0.71 0.37 4.36
H -2.62 1.77 3.48
H -2.18 2.99 2.30
H -3.77 1.44 1.28
H -2.78 0.06 1.67
H -1.94 2.41 -0.06
H -2.77 -0.37 -0.97
H -3.65 1.13 -1.22
H -2.20 0.35 -3.18
H -1.50 2.52 -3.46
H 0.12 2.37 -1.24
H 1.20 0.98 -1.16
H -0.98 -1.01 1.20
H -0.82 -1.10 -0.53
H 1.09 -1.22 -1.86
H 3.48 -0.93 -1.41
H 3.56 -2.53 -0.63
H 3.03 -4.17 -3.77
H 3.22 -4.43 -1.99
H -0.08 -3.34 -1.34
H 1.40 -3.99 -0.60

## NC(=O)[C@@H]1[C@H]2CCCS[C@H]2C[C@@H]1/N=N/c1ccncc1, C14H18N4OS

Rotational constants (GHz): 0.803, 0.155, 0.142

38
NC(=O)[C@@H]1[C@H]2CCCS[C@H]2C[C@@H]1/N=N/c1ccncc1
N 0.07 -2.56 0.04
C -0.12 -1.47 0.83
O -1.00 -1.43 1.68
C 0.87 -0.34 0.60
C 0.82 0.74 1.69
C 1.40 0.34 3.04
C 2.91 0.12 3.04
C 3.66 1.36 2.57
S 3.28 1.77 0.85
C 1.47 1.94 1.01
C 0.88 1.91 -0.40
C 0.64 0.42 -0.73
N -0.75 0.25 -1.14
N -0.87 -0.32 -2.24
C -2.24 -0.55 -2.61
C -2.52 -0.68 -3.96
C -3.83 -0.92 -4.33
N -4.84 -1.05 -3.46
C -4.54 -0.94 -2.16
C -3.26 -0.69 -1.68
H 0.64 -2.49 -0.78
H -0.66 -3.26 0.04
H 1.87 -0.77 0.55
H -0.24 0.99 1.83
H 0.89 -0.55 3.39
H 1.16 1.14 3.76
H 3.18 -0.73 2.41
H 3.23 -0.12 4.06
H 4.74 1.20 2.60
H 3.43 2.22 3.20
H 1.26 2.87 1.53
H 1.50 2.40 -1.14
H -0.09 2.42 -0.39
H 1.30 0.06 -1.52
H -1.73 -0.59 -4.69
H -4.09 -1.02 -5.38
H -5.36 -1.07 -1.48
H -3.06 -0.61 -0.62

## NC(=O)[C@@H]1[C@@H](O)CCC[C@@H]1[N+](=O)[O-], C7H12N2O4

Rotational constants (GHz): 0.987, 0.885, 0.563

25
NC(=O)[C@@H]1[C@@H](O)CCC[C@@H]1[N+](=O)[O-]
N -0.72 1.25 -2.67
C -1.08 1.35 -1.37
O -2.11 1.88 -1.00
C -0.10 0.77 -0.34
C 0.81 -0.37 -0.83
O 1.66 0.07 -1.89
C 1.65 -0.94 0.31
C 0.79 -1.35 1.50
C 0.01 -0.15 2.02
C -0.87 0.46 0.94
N -2.00 -0.51 0.68
O -2.83 -0.60 1.56
O -1.99 -1.17 -0.35
H 0.17 0.86 -2.93
H -1.35 1.63 -3.35
H 0.56 1.61 -0.07
H 0.20 -1.15 -1.27
H 2.35 0.63 -1.51
H 2.22 -1.78 -0.08
H 2.37 -0.17 0.63
H 1.43 -1.75 2.29
H 0.11 -2.14 1.21
H -0.61 -0.41 2.87
H 0.71 0.63 2.35
H -1.37 1.35 1.29

## NC(=O)[C@@H]1[C@@H](O[C@H]2CCCCCOC2)CC[C@@H]1S[C@H]1CCCN1, C17H30N2O3S

Rotational constants (GHz): 0.370, 0.167, 0.142

53
NC(=O)[C@@H]1[C@@H](O[C@H]2CCCCCOC2)CC[C@@H]1S[C@H]1CCCN1
N 0.74 -3.58 -2.24
C 1.50 -2.76 -1.48
O 2.71 -2.88 -1.36
C 0.73 -1.63 -0.83
C 1.62 -0.41 -0.59
O 0.73 0.70 -0.49
C 1.25 1.95 -0.91
C 0.07 2.92 -0.99
C -1.00 2.79 0.10
C -0.56 2.61 1.55
C 0.26 3.74 2.18
C 1.62 3.95 1.54
O 2.26 2.70 1.26
C 2.46 2.44 -0.11
C 2.35 -0.68 0.74
C 1.60 -1.85 1.40
C 0.29 -1.96 0.61
S -0.51 -3.54 0.94
C -2.17 -3.30 0.23
C -2.90 -2.03 0.69
C -2.89 -1.12 -0.54
C -3.01 -2.11 -1.68
N -2.18 -3.25 -1.24
H 1.17 -4.44 -2.53
H -0.26 -3.57 -2.06
H -0.12 -1.36 -1.46
H 2.31 -0.25 -1.42
H 1.65 1.83 -1.93
H 0.47 3.94 -1.03
H -0.43 2.76 -1.94
H -1.65 3.67 0.03
H -1.62 1.93 -0.15
H 0.01 1.69 1.64
H -1.46 2.48 2.15
H 0.40 3.51 3.23
H -0.29 4.69 2.13
H 1.55 4.54 0.62
H 2.27 4.50 2.22
H 3.24 1.68 -0.16
H 2.84 3.33 -0.62
H 3.39 -0.95 0.55
H 2.32 0.21 1.36
H 1.41 -1.69 2.46
H 2.17 -2.78 1.30
H -0.38 -1.16 0.93
H -2.69 -4.19 0.60
H -2.45 -1.59 1.57
H -3.94 -2.29 0.93
H -3.69 -0.39 -0.53
H -1.94 -0.58 -0.61
H -2.65 -1.72 -2.63
H -4.06 -2.40 -1.81
H -2.52 -4.12 -1.62